Conformers (calculated, gas phase, atoms numbered as in the SMILES, hydrogens last, ±0.4 kJ/mol)

NC(=O)C[C@@H](c1nccc(C(N)=O)n1)n1cnnn1

conformer  shape                                                                                                                                                            relative energy (kJ/mol)
1          H20-N1-C2-O3 169°; N1-C2-C4-C5 152°; C2-C4-C5-C6 169°; C4-C5-C6-N7 -50°; C9-C10-C11-N12 177°                                                                     0.0
2          H20-N1-C2-O3 167°; N1-C2-C4-C5 147°; C2-C4-C5-C6 172°; C4-C5-C6-N7 -57°; C9-C10-C11-N12 177°                                                                     0.1
3          H20-N1-C2-O3 180°; N1-C2-C4-C5 -176°; C2-C4-C5-C6 -57°; C4-C5-C6-N7 -40°; C9-C10-C11-N12 -180°                                                                   0.3
4          H20-N1-C2-O3 166°; N1-C2-C4-C5 -62°; C2-C4-C5-C6 -56°; C4-C5-C6-N7 -162°; C9-C10-C11-N12 176°; hydrogen bond N1-H···N19 2.08 Å; hydrogen bond N12-H···O3 2.00 Å  4.3
5          H20-N1-C2-O3 178°; N1-C2-C4-C5 179°; C2-C4-C5-C6 62°; C4-C5-C6-N7 38°; C9-C10-C11-N12 -179°                                                                      8.7

NC(=O)C[C@@]12CC[C@H](Cl)[C@@H]1CCC[C@H]2S

conformer  shape                                                                                                                                                      relative energy (kJ/mol)
1          H16-N1-C2-O3 160°; N1-C2-C4-C5 149°; C2-C4-C5-C6 79°; C13-C14-S15-H33 65°; C4 on C5 equatorial; C6 on C5 axial; C8 on C10 equatorial; S15 on C14 axial     0.0
2          H16-N1-C2-O3 173°; N1-C2-C4-C5 -111°; C2-C4-C5-C6 65°; C13-C14-S15-H33 -152°; C4 on C5 equatorial; C6 on C5 axial; C8 on C10 equatorial; S15 on C14 axial  1.1
3          H16-N1-C2-O3 -8°; N1-C2-C4-C5 -110°; C2-C4-C5-C6 -176°; C13-C14-S15-H33 -173°                                                                              3.7
4          H16-N1-C2-O3 -169°; N1-C2-C4-C5 96°; C2-C4-C5-C6 -178°; C13-C14-S15-H33 55°                                                                                5.4

NC(=O)C[C@H]1CC[C@@H](C(N)=O)CC1

conformer  shape                                                                                                                                                                relative energy (kJ/mol)
1          H14-N1-C2-O3 -174°; N1-C2-C4-C5 -130°; C2-C4-C5-C6 65°; C7-C8-C9-N10 176°; C8-C9-N10-H24 11°; C4 on C5 equatorial; C9 on C8 axial                                    0.0
2          H14-N1-C2-O3 -180°; N1-C2-C4-C5 179°; C2-C4-C5-C6 -64°; C7-C8-C9-N10 66°; C8-C9-N10-H24 -179°; C4 on C5 equatorial; C9 on C8 axial; hydrogen bond N10-H···O3 2.07 Å  3.7
3          H14-N1-C2-O3 -169°; N1-C2-C4-C5 68°; C2-C4-C5-C6 59°; C7-C8-C9-N10 175°; C8-C9-N10-H24 13°; C4 on C5 equatorial; C9 on C8 axial                                      7.2
4          H14-N1-C2-O3 -179°; N1-C2-C4-C5 -179°; C2-C4-C5-C6 -66°; C7-C8-C9-N10 62°; C8-C9-N10-H24 1°; C4 on C5 axial; C9 on C8 equatorial; hydrogen bond N10-H···O3 2.18 Å    18.5
5          H14-N1-C2-O3 9°; N1-C2-C4-C5 -153°; C2-C4-C5-C6 67°; C7-C8-C9-N10 -88°; C8-C9-N10-H24 1°                                                                             21.4

NC(=O)C[C@H]1CC[C@H](C(N)=O)CC1

conformer  shape                                                                                                                                relative energy (kJ/mol)
1          H14-N1-C2-O3 6°; N1-C2-C4-C5 -142°; C2-C4-C5-C6 65°; C7-C8-C9-N10 108°; C8-C9-N10-H24 -3°; C4 on C5 equatorial; C9 on C8 equatorial  0.0
2          H14-N1-C2-O3 -4°; N1-C2-C4-C5 71°; C2-C4-C5-C6 57°; C7-C8-C9-N10 111°; C8-C9-N10-H24 2°; C4 on C5 equatorial; C9 on C8 equatorial    1.8
3          H14-N1-C2-O3 -8°; N1-C2-C4-C5 167°; C2-C4-C5-C6 -59°; C7-C8-C9-N10 121°; C8-C9-N10-H24 3°; C4 on C5 equatorial; C9 on C8 equatorial  4.2